Computed geometry and vibrations (gas phase, Å, at the energy minimum)

COC(=O)CO[C@]1(P(C)C)CCCNC1, C10H20NO3P:

Frequencies (harmonic, cm-1): 21, 31, 42, 55, 113, 140, 149, 156, 164, 187, 205, 206, 219, 235, 262, 282, 302, 324, 355, 376, 393, 436, 470, 536, 538, 596, 684, 697, 731, 733, 804, 823, 850, 864, 879, 894, 905, 916, 944, 964, 975, 992, 1037, 1038, 1047, 1075, 1129, 1157, 1171, 1185, 1186, 1218, 1232, 1248, 1258, 1283, 1302, 1317, 1330, 1350, 1356, 1381, 1393, 1397, 1416, 1467, 1469, 1472, 1476, 1480, 1482, 1485, 1489, 1495, 1497, 1508, 1509, 1514, 1815, 3015, 3027, 3032, 3034, 3040, 3043, 3047, 3066, 3067, 3087, 3088, 3098, 3111, 3117, 3122, 3128, 3131, 3149, 3182, 3507
Zero-point energy: 8.196 eV
Entropy at 298.15 K (vibrations below 60 cm^-1 counted as 60): 556.6 J/(mol K)
Rotational constants (GHz): 0.751, 0.358, 0.284

35
COC(=O)CO[C@]1(P(C)C)CCCNC1 C10H20NO3P
H -1.4309 -4.6506 1.8377
N 1.3968 1.3661 1.7204
O -2.2948 -3.1070 0.7503
H -2.3139 2.8931 -2.2040
C 2.4978 0.4521 1.4336
C -1.3912 -1.0960 -0.0201
C -1.6855 2.5572 -1.3802
O -0.7658 0.0663 0.4467
H -3.1250 -4.8554 1.3105
H -2.3337 2.1737 -0.5929
H 3.2705 1.0221 0.9079
H 2.9513 -1.3540 0.3356
H -2.4107 -0.8915 -0.3531
C -1.4480 -2.1234 1.0910
P -0.6060 1.1982 -1.9810
O -0.8270 -2.0933 2.1183
C 0.2354 0.6831 -0.3858
H 1.3945 -1.3673 1.1644
H 1.1270 2.9587 -2.1835
H 0.7041 0.8712 2.2710
C 2.0801 -0.7454 0.5867
H 2.1177 0.2872 -1.2995
H -1.1248 3.4090 -0.9963
H -0.8706 -1.5523 -0.8642
H 1.4684 2.4195 -0.0654
H 1.4956 1.5318 -3.1790
H -0.0841 2.4664 0.7757
H 0.2484 2.6597 -3.6890
C 0.7486 1.8224 0.4987
H -2.7220 -3.7698 2.6702
H 2.9273 0.1238 2.3795
C -2.3943 -4.1635 1.7120
C 1.3968 -0.2670 -0.6915
H 1.0669 -1.1080 -1.3051
C 0.7010 2.1828 -2.8193

CC(C)CCCCCC(=O)O, C9H18O2:

Frequencies (harmonic, cm-1): 26, 34, 42, 88, 102, 109, 155, 220, 235, 253, 267, 275, 358, 397, 445, 453, 524, 539, 624, 660, 737, 771, 827, 846, 888, 920, 930, 964, 976, 1025, 1038, 1074, 1082, 1098, 1128, 1161, 1187, 1204, 1224, 1234, 1274, 1296, 1319, 1328, 1338, 1343, 1369, 1378, 1404, 1407, 1418, 1422, 1428, 1468, 1483, 1487, 1495, 1496, 1502, 1511, 1512, 1519, 1818, 3000, 3011, 3013, 3022, 3024, 3027, 3041, 3042, 3051, 3058, 3075, 3090, 3095, 3100, 3101, 3109, 3116, 3773
Zero-point energy: 7.122 eV
Entropy at 298.15 K (vibrations below 60 cm^-1 counted as 60): 484.4 J/(mol K)
Rotational constants (GHz): 2.879, 0.315, 0.299

29
CC(C)CCCCCC(=O)O C9H18O2
C -0.0328 -0.5473 -1.3803
H -1.2564 0.6631 2.4217
C -0.2176 -1.9212 -2.0209
O 1.7877 3.8804 3.1512
H 2.7464 3.9816 3.1993
H 1.1934 -1.5287 -3.6240
H -2.3491 -1.7312 -2.3155
C 1.5616 2.5772 2.8783
H 1.0831 1.1191 0.5217
C -1.6444 -2.4348 -1.8663
C -0.2112 0.9087 2.2235
H 0.4562 -2.6206 -1.5147
H -0.4089 3.0717 2.2881
H -0.4866 -1.1787 -4.0318
H -1.9205 -2.5671 -0.8214
H -1.2955 -0.7744 0.3547
C 0.1662 -1.8697 -3.4945
C 0.0908 2.2684 2.8309
H -0.7105 0.1615 -1.8695
H -1.7672 -3.3956 -2.3669
H 0.3707 -1.2580 0.6071
O 2.4569 1.7888 2.7232
C -0.2614 -0.5065 0.1243
C 0.0414 0.8595 0.7231
H 0.9818 -0.1955 -1.5894
H 0.0715 -2.8499 -3.9620
H -0.2667 2.3310 3.8611
H -0.5766 1.6159 0.2286
H 0.3978 0.1522 2.7204

C#CC[C@H](C=O)/C=C/c1cccs1, C11H10OS:

Frequencies (harmonic, cm-1): 25, 49, 59, 92, 105, 134, 161, 207, 237, 284, 332, 345, 409, 468, 507, 516, 582, 633, 645, 654, 675, 708, 712, 767, 811, 842, 854, 872, 905, 916, 979, 981, 1020, 1041, 1063, 1100, 1153, 1205, 1239, 1253, 1266, 1316, 1326, 1342, 1381, 1398, 1424, 1475, 1482, 1564, 1702, 1780, 2178, 2928, 2993, 3061, 3105, 3132, 3173, 3210, 3227, 3255, 3463
Zero-point energy: 4.756 eV
Entropy at 298.15 K (vibrations below 60 cm^-1 counted as 60): 481.3 J/(mol K)
Rotational constants (GHz): 1.187, 0.361, 0.299

23
C#CC[C@H](C=O)/C=C/c1cccs1 C11H10OS
H 0.7584 -0.7020 0.4326
C -0.2096 1.7501 1.2817
H -2.1864 -2.4958 -4.0395
H 4.1859 1.3352 0.2407
C 2.2306 1.2816 1.3857
C -0.6133 0.8626 0.1370
C -0.0697 -0.3245 -0.1550
C -0.5236 -3.0172 -2.6964
H -2.3432 2.2729 1.6116
H 1.0494 1.8953 3.0027
H -0.2206 -3.9673 -3.1072
C 0.0911 -2.3970 -1.5768
O -1.4452 1.8275 3.3520
H 0.0319 2.7378 0.8667
C -1.4306 1.9689 2.1554
C 3.2685 1.3124 0.7741
H -1.4273 1.2369 -0.4776
H 0.9215 -2.8160 -1.0282
S -1.7733 -0.8184 -2.3208
C 0.9678 1.2631 2.1197
C -1.5496 -2.2719 -3.2007
C -0.4756 -1.1912 -1.2469
H 0.7629 0.2572 2.4892

CC(=O)NCC(=O)/C=C(\O)C(C)C, C9H15NO3:

Frequencies (harmonic, cm-1): 20, 41, 46, 51, 76, 120, 128, 177, 181, 216, 220, 249, 285, 290, 329, 371, 436, 462, 483, 580, 619, 630, 644, 718, 736, 794, 846, 927, 937, 941, 956, 982, 998, 1004, 1014, 1062, 1100, 1134, 1143, 1180, 1200, 1233, 1244, 1272, 1345, 1359, 1373, 1402, 1407, 1413, 1427, 1480, 1482, 1487, 1495, 1500, 1501, 1510, 1522, 1549, 1651, 1686, 1742, 3034, 3043, 3044, 3059, 3062, 3064, 3121, 3123, 3129, 3134, 3144, 3150, 3219, 3262, 3631
Zero-point energy: 6.424 eV
Entropy at 298.15 K (vibrations below 60 cm^-1 counted as 60): 516.9 J/(mol K)
Rotational constants (GHz): 2.558, 0.262, 0.251

28
CC(=O)NCC(=O)/C=C(\O)C(C)C C9H15NO3
C 1.2388 2.5790 -4.6635
H 0.7880 3.5072 -5.0052
H -1.0073 -1.6878 -0.4086
H -0.0360 -2.9366 4.1486
H 1.8594 1.4662 -0.7069
O -0.3838 -0.5299 -1.4376
N 0.7891 1.5658 -2.5050
C 0.1174 0.2414 -0.6055
O 1.8818 3.5312 -2.5622
H 1.0916 -2.6704 2.8147
H -2.6589 -2.2722 2.6494
C 0.0374 -2.7216 3.0836
H -0.1901 -0.5956 3.3031
H 0.5035 0.7119 1.4902
C -0.6802 -1.4098 2.7674
C 0.0539 0.0053 0.8104
C -2.1491 -1.4732 3.1845
H 0.3618 2.3613 -0.6166
C 1.3369 2.6172 -3.1593
H 2.2450 2.5271 -5.0734
O -1.1416 -2.0018 0.5200
H 0.6585 1.7358 -5.0307
C 0.8300 1.4864 -1.0747
H -2.2229 -1.6710 4.2528
H -0.4183 -3.5435 2.5342
C -0.5714 -1.1002 1.3064
H -2.6617 -0.5360 2.9720
H 0.3284 0.8135 -2.9880